Bonds broken and formed, calculated (isolated molecules, 298.15 K, bond dissociation enthalpies in kcal/mol, from a machine-learned potential, ±0.5 kcal/mol):

C=CCC(=O)SCCO + O → OCCO + C=CCC(=O)S: ΔH 13.7 kcal/mol
  broken: C-S in C=CCC(=O)SCCO 79.5, O-H in O 118.6
  formed: C-O in OCCO 95.7, S-H in C=CCC(=O)S 88.7